Computed geometry (isolated molecules, Å, at the energy minimum):

19
C7H7NO4
O -0.796 0.530 0.011
O 0.700 -2.795 -1.716
C 0.352 -1.652 -1.044
H -1.553 -1.780 -2.048
H 1.394 -0.379 0.380
H 3.411 -2.192 0.001
H -0.257 3.710 2.621
C -0.981 -1.192 -1.343
O -0.560 2.182 1.348
C 2.437 -2.190 -0.454
H -1.948 3.139 2.561
H -1.301 4.118 1.231
O -2.530 2.005 0.254
N -1.616 -0.171 -0.898
C 1.391 -1.244 -0.256
C -1.060 3.368 1.978
C 1.963 -3.099 -1.343
H 2.384 -3.980 -1.791
C -1.431 1.622 0.508
SMILES: COC(=O)O/N=C\c1ccco1

31
C13H17Br
H 0.517 -1.081 -2.694
H -3.953 0.062 2.454
H 3.080 2.649 -1.489
C -0.486 -1.459 -0.827
C 3.497 -0.006 0.571
H -1.203 -2.161 -1.258
C -1.910 -0.431 1.847
C 2.941 1.663 -1.067
C 3.684 1.266 0.038
C 1.819 -0.483 -1.110
H -3.909 1.410 0.342
H -2.795 1.253 3.072
H 1.433 1.107 -2.493
H -0.915 -0.032 2.054
H -1.971 -1.449 2.224
C -1.166 -0.120 -0.621
C -3.011 0.571 2.254
H -3.047 -0.904 0.038
C 2.015 0.793 -1.636
C -2.299 -0.179 0.367
H 1.185 -2.415 -1.767
H -2.271 1.966 0.733
H 2.434 -1.862 0.416
C -2.972 1.134 0.816
C 0.779 -1.406 -1.687
H -0.225 -1.831 0.168
C 2.572 -0.871 -0.000
H 4.075 -0.324 1.427
H -0.445 0.639 -0.318
Br -1.856 0.560 -2.335
H 4.405 1.940 0.480
SMILES: Br[C@H](CCc1ccccc1)C1CCC1

18
C8H7BO2
C 0.013 0.740 0.062
C 1.822 1.782 1.353
C 1.173 0.618 0.830
H -0.390 1.724 -0.132
H 2.850 3.624 2.186
C 2.369 2.762 1.797
H -0.580 -2.527 -0.582
H 1.476 -2.760 0.773
C -0.089 -1.648 -0.188
H 2.596 -0.746 1.676
O -2.397 1.026 -1.546
C 1.698 -0.654 1.082
C -0.632 -0.386 -0.454
O -2.529 -1.375 -1.765
H -3.196 1.075 -2.071
H -3.321 -1.239 -2.286
C 1.066 -1.780 0.573
B -1.929 -0.236 -1.306
SMILES: C#Cc1cccc(B(O)O)c1

23
C7H12O3Si
H -3.723 -2.166 0.935
H -1.569 -1.745 1.798
C 1.549 1.543 -0.320
H 0.352 1.470 -2.123
O 2.517 -0.541 0.308
O -2.932 -2.387 -1.675
H 2.316 2.164 -0.790
C -1.151 -0.878 -1.604
C -0.392 0.032 -0.768
H 1.719 1.261 2.561
H 0.906 2.209 0.253
H -3.120 0.098 1.168
H -0.895 -1.031 -2.643
O -0.698 0.190 0.417
H 3.072 2.149 1.876
Si -2.557 -1.220 0.847
C -2.167 -1.515 -0.988
C 2.262 0.599 0.629
H 3.317 0.486 2.483
C 2.633 1.157 1.974
C 0.760 0.791 -1.370
H 1.395 0.077 -1.896
H -3.595 -2.742 -1.072
SMILES: CC(=O)CCC(=O)/C=C(/O)[SiH3]

23
C7H12O3Si
H 2.054 1.080 -0.068
H -1.213 -1.040 1.725
C 2.563 -0.705 0.184
O -2.023 0.160 -1.822
H -1.399 -1.477 0.036
C -1.202 -0.642 0.708
H -3.791 2.438 -0.564
C 1.283 -1.086 0.442
C -2.884 2.277 -1.146
H -2.141 2.995 -0.798
H 1.072 -2.124 0.652
H -3.230 0.074 0.823
O 2.893 0.561 -0.094
O 0.379 1.066 0.186
H -3.079 2.432 -2.202
C 0.190 -0.133 0.422
H 4.635 -1.911 -1.153
C -2.347 0.893 -0.913
Si 4.015 -1.902 0.182
C -2.243 0.443 0.532
H 4.999 -1.465 1.186
H -2.025 1.305 1.162
H 3.494 -3.239 0.519
SMILES: CC(=O)CCC(=O)/C=C(\O)[SiH3]

11
C3H6S2
H -2.441 0.062 0.952
H -1.649 1.631 0.748
H 1.163 -1.386 -1.606
C 1.535 -0.384 -1.413
S 0.196 0.677 -0.883
C -0.358 -0.096 0.560
C -1.535 0.629 1.161
S 0.270 -1.455 1.205
H -1.414 0.687 2.239
H 2.299 -0.426 -0.641
H 1.934 0.060 -2.322
SMILES: CSC(C)=S